# Calculated isomers (gas phase, 298.15 K)

## C10H13NO2 (±0.2 kcal/mol)

isomer: relative enthalpy (kcal/mol)
CC(=O)/C=C/C=C\C=C/NC(C)=O: 2.4
CC(=O)/C=C/C=C/C=C\NC(C)=O: 0.9
CC(=O)/C=C/C=C/C=C/NC(C)=O: 0.0
CC(=O)/C=C/C=C\C=C\NC(C)=O: 1.2

## C14H26N6 (±0.9 kcal/mol)

NC[C@@H]1CC[C@@]2(CN)CC[C@H](Cc3cnn[nH]3)N[C@@H]2C1: 0.0
CNc1nnn(CCC[C@@H]2CC[C@H]3NCCC[C@@H]3C2)n1: 5.4

## C18H21N3O2S (±0.3 kcal/mol)

O[C@@H]1C[C@@H](N[C@@H]2C[C@@H]3c4cnoc4C[C@@H]3CS2)Cc2ccncc21: 1.6
O[C@@H]1C[C@@H](N[C@@H]2C[C@H]3c4cnoc4C[C@@H]3CS2)Cc2ccncc21: 3.6
O[C@@H]1C[C@@H](N[C@H]2C[C@H]3c4cnoc4C[C@@H]3CS2)Cc2ccncc21: 2.2
O[C@@H]1C[C@H](N[C@@H]2C[C@@H]3c4cnoc4C[C@H]3CS2)Cc2ccncc21: 0.0

## C8H8 (±0.18 kcal/mol)

C#C[C@@H]1CC[C@H]1C#C: 0.0
C#C[C@@H]1CC[C@@H]1C#C: 1.6